# Bond dissociation enthalpies (computed, isolated molecules, 298.15 K, some bonds left out, ±0.02 eV)

## COC(=O)c1cnccc1O

| bond | radicals formed | bond dissociation enthalpy (eV) |
| --- | --- | --- |
| C-O | methyl radical, [CH3] + [O]C(=O)c1cnccc1O | 3.997 |
| C-O | methoxy radical, C[O] + O=[C]c1cnccc1O | 4.460 |
| C-C | CO[C]=O + Oc1[c]cncc1 | 4.966 |
| C-O | COC(=O)c1[c]ccnc1 + hydroxyl radical, [OH] | 5.209 |
| C-H | COC(=O)c1[c]nccc1O + hydrogen atom, [H] | 4.663 |
| C-H | COC(=O)c1cn[c]cc1O + hydrogen atom, [H] | 4.682 |
| C-H | COC(=O)c1cnc[c]c1O + hydrogen atom, [H] | 5.019 |
| O-H | COC(=O)c1cnccc1[O] + hydrogen atom, [H] | 4.569 |

## COC(=O)c1cnccc1OC

| bond | radicals formed | bond dissociation enthalpy (eV) |
| --- | --- | --- |
| C-O | methyl radical, [CH3] + COc1ccncc1C([O])=O | 3.726 |
| C-O | methoxy radical, C[O] + COc1ccncc1[C]=O | 4.243 |
| C-C | CO[C]=O + COc1[c]cncc1 | 4.485 |
| C-O | COC(=O)c1[c]ccnc1 + methoxy radical, C[O] | 4.344 |
| C-O | COC(=O)c1cnccc1[O] + methyl radical, [CH3] | 3.145 |
| C-H | [CH2]OC(=O)c1cnccc1OC + hydrogen atom, [H] | 4.303 |
| C-H | COC(=O)c1[c]nccc1OC + hydrogen atom, [H] | 4.693 |
| C-H | COC(=O)c1cn[c]cc1OC + hydrogen atom, [H] | 4.655 |
| C-H | COC(=O)c1cnc[c]c1OC + hydrogen atom, [H] | 4.894 |
| C-H | [CH2]Oc1ccncc1C(=O)OC + hydrogen atom, [H] | 4.277 |

## COC(=O)c1cnccc1S(C)(=O)=O

| bond | radicals formed | bond dissociation enthalpy (eV) |
| --- | --- | --- |
| C-O | methyl radical, [CH3] + CS(=O)(=O)c1ccncc1C([O])=O | 3.916 |
| C-O | methoxy radical, C[O] + CS(=O)(=O)c1ccncc1[C]=O | 4.409 |
| C-C | CO[C]=O + CS(=O)(=O)c1[c]cncc1 | 4.574 |
| C-S | COC(=O)c1[c]ccnc1 + C[S](=O)=O | 3.372 |
| C-S | COC(=O)c1cnccc1[S](=O)=O + methyl radical, [CH3] | 3.152 |
| C-H | [CH2]OC(=O)c1cnccc1S(C)(=O)=O + hydrogen atom, [H] | 4.347 |
| C-H | COC(=O)c1[c]nccc1S(C)(=O)=O + hydrogen atom, [H] | 4.705 |
| C-H | COC(=O)c1cn[c]cc1S(C)(=O)=O + hydrogen atom, [H] | 4.690 |
| C-H | COC(=O)c1cnc[c]c1S(C)(=O)=O + hydrogen atom, [H] | 5.016 |
| C-H | [CH2]S(=O)(=O)c1ccncc1C(=O)OC + hydrogen atom, [H] | 4.521 |